**Computed tautomers (isolated molecules, 298.15 K, ±0.6 kcal/mol)**

{"tautomer_a": "N=C(O)COc1cccc(C(=O)O)c1", "tautomer_b": "NC(=O)COc1cccc(C(=O)O)c1", "delta_h_a_to_b_kcal_per_mol": -12.0, "delta_g_a_to_b_kcal_per_mol": -12.4, "b_at_equilibrium": ">99"}
{"tautomer_a": "NC(O)=COc1cccc(C(=O)O)c1", "tautomer_b": "NC(=O)COc1cccc(C(=O)O)c1", "delta_h_a_to_b_kcal_per_mol": -23.9, "delta_g_a_to_b_kcal_per_mol": -24.0, "b_at_equilibrium": ">99"}